**Calculated bond dissociation enthalpy by substituent (isolated molecules, 298.15 K, from a machine-learned potential, ±2 kJ/mol)**

substituent	molecule	product	bond dissociation enthalpy (kJ/mol)
mercapto	OCC(CS)c1cccs1	[CH2]O + SC[CH]c1cccs1	300
H	CC(CO)c1cccs1	C[CH]c1cccs1 + [CH2]O	300
methoxycarbonyl	COC(=O)CC(CO)c1cccs1	COC(=O)C[CH]c1cccs1 + [CH2]O	303
vinyl	C=CCC(CO)c1cccs1	C=CC[CH]c1cccs1 + [CH2]O	305
hydroxy	OCC(CO)c1cccs1	[CH2]O + OC[CH]c1cccs1	306
propynyl	CC#CCC(CO)c1cccs1	CC#CC[CH]c1cccs1 + [CH2]O	308
4-methylphenyl	Cc1ccc(CC(CO)c2cccs2)cc1	Cc1ccc(C[CH]c2cccs2)cc1 + [CH2]O	308
acetamido	CC(=O)NCC(CO)c1cccs1	CC(=O)NC[CH]c1cccs1 + [CH2]O	328

substituent	molecule	product	bond dissociation enthalpy (kJ/mol)
hydroxy	CC(CO)N=[N+]=[N-]	[CH2]C(CO)N=[N+]=[N-] + [H]	429
mercapto	CC(CS)N=[N+]=[N-]	[CH2]C(CS)N=[N+]=[N-] + [H]	429
vinyl	C=CCC(C)N=[N+]=[N-]	[CH2]C(CC=C)N=[N+]=[N-] + [H]	430
H	CC(C)N=[N+]=[N-]	[CH2]C(C)N=[N+]=[N-] + [H]	430
chloro	CC(CCl)N=[N+]=[N-]	[CH2]C(CCl)N=[N+]=[N-] + [H]	431
methoxycarbonyl	COC(=O)CC(C)N=[N+]=[N-]	[CH2]C(CC(=O)OC)N=[N+]=[N-] + [H]	431
cyano	CC(CC#N)N=[N+]=[N-]	[CH2]C(CC#N)N=[N+]=[N-] + [H]	434
fluoro	CC(CF)N=[N+]=[N-]	[CH2]C(CF)N=[N+]=[N-] + [H]	434

substituent	molecule	product	bond dissociation enthalpy (kJ/mol)
2-furyl	CC(=O)C(N)(C#N)Cc1ccco1	CC(=O)[C](N)C#N + [CH2]c1ccco1	196
ethynyl	C#CCC(N)(C#N)C(C)=O	C#C[CH2] + CC(=O)[C](N)C#N	208
methylthio	CSCC(N)(C#N)C(C)=O	[CH2]SC + CC(=O)[C](N)C#N	224
H	CC(=O)C(C)(N)C#N	CC(=O)[C](N)C#N + [CH3]	258
methoxymethyl	COCCC(N)(C#N)C(C)=O	[CH2]COC + CC(=O)[C](N)C#N	263
benzyl	CC(=O)C(N)(C#N)CCc1ccccc1	CC(=O)[C](N)C#N + [CH2]Cc1ccccc1	264